Calculated positions (nm) and forces (kJ/mol/nm, ±9), distorted molecules. Atoms in the order of the SMILES, hydrogens last

## CC#C[C@@H](O)[C@@H](O)CCF

Energy above the relaxed shape: 137.5 kJ/mol

21
positions, forces
C -0.1504 -0.3223 0.0389 645 -3528 -493
C -0.1236 -0.1837 0.0404 -261 2087 502
C -0.1163 -0.0637 0.0585 35 64 -530
C -0.0966 0.0856 0.0631 2760 -4224 -2928
O -0.0236 0.1217 0.1680 -2025 3588 2630
C -0.0302 0.1340 -0.0676 -1697 1473 -964
O -0.0111 0.2781 -0.0496 430 -683 666
C 0.0930 0.0637 -0.1193 1727 3321 -923
C 0.2190 0.0843 -0.0322 770 -5715 -1764
F 0.2094 -0.0067 0.0834 -89 1553 -815
H -0.0896 -0.3766 -0.0425 -895 830 936
H -0.2572 -0.3517 0.0231 820 537 135
H -0.1152 -0.3737 0.1331 -455 683 -756
H -0.1860 0.1283 0.0609 -3637 1972 540
H 0.0521 0.0742 0.1763 3218 -2283 147
H -0.1095 0.1290 -0.1506 1011 -123 1124
H 0.0090 0.2955 0.0458 -246 -512 -1120
H 0.0718 -0.0366 -0.1367 -131 -1714 -270
H 0.1168 0.1169 -0.2225 -344 -1101 1889
H 0.3164 0.0430 -0.0824 -1884 862 585
H 0.2350 0.1803 -0.0060 249 2915 1408

## C#CC1=C[C@@H](C(=O)O)C1

Energy above the relaxed shape: 43.9 kJ/mol

15
positions, forces
C -0.1682 -0.1963 -0.2666 12 24 33
C -0.1178 -0.1401 -0.1723 68 -92 -21
C -0.0622 -0.0710 -0.0622 -3281 1109 -2342
C 0.0335 -0.0868 0.0202 6164 -4973 2024
C 0.0165 0.0311 0.1028 -590 1333 586
C 0.1293 0.1301 0.0987 83 44 -38
O 0.1366 0.2270 0.0279 -9 -43 28
O 0.2272 0.0950 0.1848 -37 -3 -4
C -0.1019 0.0589 0.0060 -700 736 -121
H -0.2116 -0.2465 -0.3495 9 17 21
H 0.1145 -0.1732 0.0292 -1699 1832 -178
H -0.0113 0.0125 0.2066 15 -29 -15
H 0.2973 0.1606 0.1744 6 8 -1
H -0.0893 0.1486 -0.0542 -18 12 18
H -0.1999 0.0581 0.0533 -20 25 12

## COC(=O)C[C@@H](Br)[S@@](C)=O

Energy above the relaxed shape: 322.2 kJ/mol

19
positions, forces
C -0.0457 -0.3458 -0.0118 -5584 1441 -2321
O -0.0665 -0.2039 -0.0143 195 1315 1266
C 0.0172 -0.1290 -0.0880 -2269 -115 1786
O 0.0878 -0.1783 -0.1673 2218 -549 -1950
C -0.0024 0.0179 -0.0616 -1178 -2413 3805
C -0.0008 0.0587 0.0916 -2442 -3999 -2328
Br 0.1613 0.0246 0.1675 2279 -765 1107
S -0.0412 0.2177 0.1224 -6625 4387 433
C 0.0580 0.3097 0.0248 6132 2552 -1955
O -0.1861 0.2552 0.0504 3538 -1671 1903
H -0.1127 -0.3715 0.0704 399 -573 -122
H 0.0508 -0.3682 0.0029 3233 -1054 146
H -0.0980 -0.3733 -0.1119 1492 -627 1651
H -0.0905 0.0491 -0.1042 -2028 821 -922
H 0.0765 0.0609 -0.1003 3669 2368 -2273
H -0.0794 -0.0023 0.1486 977 872 -840
H 0.0466 0.2951 -0.0861 -16 -412 1094
H 0.1870 0.2759 0.0600 -3677 1099 -1177
H 0.0543 0.4285 0.0318 -314 -2681 698

## N#Cc1ccc(-c2cc(C=O)n[nH]2)cc1

Energy above the relaxed shape: 419.4 kJ/mol

22
positions, forces
N -0.1122 0.4923 -0.2875 845 -3473 1796
C -0.0888 0.3901 -0.2290 -1626 5871 -2516
C -0.0665 0.2771 -0.1522 265 687 -1662
C -0.1271 0.2581 -0.0311 1375 -3048 4203
C -0.0903 0.1475 0.0489 2611 14 -7515
C -0.0051 0.0405 -0.0198 -4723 -884 12012
C 0.0131 -0.0911 0.0474 12 1252 1696
C 0.1181 -0.1863 0.0516 -1390 3607 -2480
C 0.0816 -0.2822 0.1369 -4090 -808 1875
C 0.1481 -0.4102 0.1676 2902 2928 -444
O 0.2635 -0.4205 0.1241 -1418 -908 90
N -0.0432 -0.2451 0.1914 1357 -2381 1468
N -0.0760 -0.1256 0.1478 7815 -3553 -3166
C 0.0232 0.0484 -0.1364 4880 3795 -13673
C 0.0117 0.1888 -0.2136 795 -6536 401
H -0.1691 0.3300 0.0314 -1228 1608 -71
H -0.1262 0.1333 0.1385 -1597 -526 4530
H 0.1939 -0.1704 -0.0189 1325 -472 -375
H 0.1178 -0.4620 0.2538 -956 -1403 778
H -0.1588 -0.0963 0.1679 -5885 2358 1270
H 0.0836 -0.0322 -0.1897 -1063 1090 584
H 0.0432 0.1825 -0.3206 -207 783 1198

## NC(=O)[C@@H]1C[C@H]1/C=C/c1ccc(F)cc1

Energy above the relaxed shape: 32.8 kJ/mol

27
positions, forces
N -0.3081 0.3781 0.0203 706 21 -894
C -0.2149 0.3427 -0.0745 495 -740 2959
O -0.2304 0.3571 -0.1903 -606 556 -3091
C -0.0901 0.2809 -0.0196 518 -70 -228
C 0.0372 0.2970 -0.1012 443 582 618
C -0.0273 0.1650 -0.1009 -1349 1037 -827
C 0.0303 0.0559 -0.0316 905 -2813 1832
C 0.0125 -0.0764 -0.0602 141 1292 -462
C 0.0718 -0.1934 0.0059 -43 355 379
C 0.1730 -0.1808 0.1036 -953 -1859 -950
C 0.2258 -0.2929 0.1667 -295 111 -341
C 0.1769 -0.4167 0.1326 -1188 -1032 -640
F 0.2212 -0.5289 0.1948 82 544 -158
C 0.0742 -0.4342 0.0366 484 200 515
C 0.0223 -0.3213 -0.0258 130 60 -9
H -0.3984 0.4048 -0.0121 -320 90 10
H -0.2938 0.3486 0.1132 -133 -162 769
H -0.0806 0.2729 0.0875 82 36 75
H 0.1305 0.3068 -0.0452 -352 -8 -160
H 0.0305 0.3567 -0.1905 -125 53 -68
H -0.0852 0.1431 -0.1894 -1 -122 -101
H 0.0882 0.0760 0.0600 -150 271 -466
H -0.0479 -0.0950 -0.1482 -109 -317 -35
H 0.2137 -0.0884 0.1257 589 1662 381
H 0.3030 -0.2821 0.2393 393 -65 392
H 0.0343 -0.5332 0.0143 280 254 157
H -0.0578 -0.3316 -0.1000 376 62 342

## CC(C)CC(=O)O/N=C\C=O

Energy above the relaxed shape: 111.3 kJ/mol

22
positions, forces
C 0.1482 0.1263 0.1593 509 4232 -1055
C 0.0151 0.1662 0.1012 -1924 932 1259
C -0.0851 0.2173 0.2142 2694 -1695 -485
C -0.0572 0.0552 0.0266 2486 -536 1202
C 0.0209 0.0218 -0.0946 -794 -2711 -502
O 0.0974 0.0843 -0.1581 275 392 -182
O -0.0169 -0.1178 -0.1300 1271 2111 -808
N 0.0465 -0.1503 -0.2574 -1837 -2023 1427
C 0.0072 -0.2733 -0.2839 1191 1533 378
C -0.0775 -0.3647 -0.2027 384 -4562 -4979
O -0.1025 -0.4830 -0.2500 999 4206 1881
H 0.1402 0.0549 0.2300 -176 -2508 2081
H 0.2188 0.1045 0.0821 436 -497 -362
H 0.1897 0.2200 0.2113 -459 -1281 -588
H 0.0278 0.2486 0.0338 250 416 -441
H -0.0421 0.2973 0.2703 211 654 216
H -0.0961 0.1336 0.2826 -424 -46 166
H -0.1749 0.2443 0.1696 -1653 494 -525
H -0.1527 0.0802 -0.0061 -1739 499 -292
H -0.0600 -0.0317 0.0947 -292 113 -547
H 0.0567 -0.3077 -0.3724 -220 -573 -446
H -0.1222 -0.3304 -0.1184 -1188 851 2603

## OCCNC(=S)NB(O)O

Energy above the relaxed shape: 297.7 kJ/mol

19
positions, forces
O -0.0278 -0.0331 0.1875 2420 222 6440
C -0.0435 -0.1568 0.1341 -109 -2923 -809
C -0.1226 -0.1410 0.0106 -4381 612 -1444
N -0.0833 -0.0269 -0.0698 2106 -6314 -2049
C 0.0290 -0.0366 -0.1487 -1668 5465 3210
S 0.0894 -0.1712 -0.1989 1485 -2461 -1545
N 0.0835 0.0974 -0.1569 -710 -6339 -3954
B 0.0865 0.1924 -0.0654 2187 5829 1161
O 0.0559 0.1892 0.0648 1153 4294 -1500
O 0.1481 0.3157 -0.1248 -1327 -2440 1258
H 0.0226 -0.0605 0.2890 -2137 1846 -4281
H 0.0542 -0.2012 0.1103 -130 -28 -51
H -0.0985 -0.2305 0.1976 371 604 -90
H -0.2426 -0.1101 0.0328 2989 -1193 -68
H -0.1249 -0.2279 -0.0547 13 -243 394
H -0.1218 0.0427 -0.0259 -1461 5679 1667
H 0.1482 0.0949 -0.2324 461 801 -509
H 0.0245 0.1153 0.1037 -1364 -3782 1812
H 0.1555 0.3818 -0.0570 101 373 358

## CC(C)CC(=O)Cc1cccs1

Energy above the relaxed shape: 324.5 kJ/mol

26
positions, forces
C 0.0193 -0.1361 0.1738 -1444 5904 -4438
C 0.1423 -0.0399 0.1629 169 -4810 -6083
C 0.2666 -0.1342 0.1549 -1400 2444 -3721
C 0.1359 0.0515 0.0376 170 -2292 -1572
C 0.0300 0.1587 0.0578 3514 -5270 -13232
O -0.0092 0.1948 0.1525 -4422 4614 11989
C -0.0292 0.2013 -0.0798 1627 4436 -1920
C -0.1220 0.1090 -0.1483 1066 -314 -372
C -0.2360 0.0570 -0.0960 851 -589 -1209
C -0.2895 -0.0454 -0.1817 -2201 508 3088
C -0.2171 -0.0622 -0.2887 818 -2016 -4444
S -0.0794 0.0346 -0.3026 -77 887 1289
H -0.0016 -0.1908 0.0838 606 -836 -94
H 0.0342 -0.1779 0.2590 374 -3553 4847
H -0.0732 -0.0721 0.1806 638 -490 300
H 0.1504 0.0213 0.2357 256 3647 5386
H 0.3507 -0.0698 0.1476 1050 465 -224
H 0.2571 -0.1871 0.0544 309 74 1551
H 0.2815 -0.1902 0.2380 34 -2135 2146
H 0.2270 0.1102 0.0105 -190 -671 464
H 0.1178 -0.0241 -0.0614 114 2295 2355
H -0.0785 0.3060 -0.0715 328 -1625 422
H 0.0608 0.2402 -0.1544 -1791 -1521 1644
H -0.2643 0.0859 0.0009 -767 152 939
H -0.3807 -0.1000 -0.1561 390 168 -316
H -0.2365 -0.1272 -0.3781 -23 527 1205